**Calculated enthalpies of isomers (gas phase, 298.15 K)**

C8H16OS2 (±0.2 kcal/mol):

isomer	enthalpy above the lowest of these (kcal/mol)
CO[C@H]1C[C@H](SC)CC[C@H]1S	0.0
CO[C@H]1C[C@@H](SC)CC[C@@H]1S	0.1
CO[C@H]1C[C@@H](SC)CC[C@H]1S	1.5
CO[C@H]1C[C@H](SC)CC[C@@H]1S	2.1

C9H7F3O (±0.6 kcal/mol):

isomer	enthalpy above the lowest of these (kcal/mol)
C=Cc1ccc(OC(F)(F)F)cc1	0.0
Cc1c(F)cccc1C(=O)C(F)F	2.3
C#CCC(=O)/C(=C\C=C)C(F)(F)F	56.2

C9H16O2S (±0.5 kcal/mol):

isomer	enthalpy above the lowest of these (kcal/mol)
CS[C@H]1CCCC[C@@H]1OC(C)=O	0.0
COC(=O)[C@H]1CCCC[C@@H]1SC	5.4
CO[C@H]1CC[C@H]2SCCC[C@@H]2O1	18.5
OCC[C@]12CCCS[C@H]1OCC2	24.4
CO[C@H]1CS[C@@H]2C[C@H](O)C[C@H]2C1	24.7
CC(=O)O[C@H](CCS)CC1CC1	25.9
O=C(CC1CCC1)SCCCO	29.9
CO[C@]12CCCC[C@@H]1SCOC2	31.2
CS[C@H]1CCCO[C@@H]2COC[C@@H]21	35.2
CS(=O)(=O)[C@H]1CC[C@@H](C2CC2)C1	37.4
CC(C)(C)/C=C/C=C/S(C)(=O)=O	40.3
C=C[C@H](OC/C=C\CCO)SC	59.1

C10H18O4 (±0.6 kcal/mol):

isomer	enthalpy above the lowest of these (kcal/mol)
CC(C)(C)CC(=O)OC(=O)CCCO	0.0
CO[C@]1(O)CCC(C)(C)[C@H]1COC=O	11.0

C9H11ClO2 (±0.2 kcal/mol):

isomer	enthalpy above the lowest of these (kcal/mol)
COC(=O)[C@@H]1C=C[C@H](CCl)C=C1	0.0
COC(=O)[C@@H]1C=C[C@@H](CCl)C=C1	0.1

C6H6F6 (±0.2 kcal/mol):

isomer	enthalpy above the lowest of these (kcal/mol)
FC(F)(F)[C@H]1CC[C@@H]1C(F)(F)F	0.0
FC(F)(F)[C@H]1CC[C@H]1C(F)(F)F	4.0

C12H12 (±0.2 kcal/mol):

isomer	enthalpy above the lowest of these (kcal/mol)
CC#C/C=C\Cc1ccccc1	0.0
CC#C/C=C/Cc1ccccc1	0.6

C15H16 (±0.2 kcal/mol):

isomer	enthalpy above the lowest of these (kcal/mol)
CC#Cc1cccc(/C=C/C2CCC2)c1	0.0
CC#Cc1cccc(/C=C\C2CCC2)c1	1.5